# Reaction thermochemistry, computed (gas phase, 298.15 K, ±4 kJ/mol)

reaction	reaction enthalpy (kJ/mol)
CC(=O)c1cccc(-c2ccccc2)n1 + [H][H] (hydrogen) = CC(O)c1cccc(-c2ccccc2)n1	-60.0
CC(=O)c1cccc(-c2ccccc2)n1 + ClCl (chlorine) = CC(=O)c1cc(Cl)cc(-c2ccccc2)n1 + Cl (hydrogen chloride)	-121.3
CC(=O)c1cccc(-c2ccccc2)n1 + ClCl (chlorine) = CC(=O)c1ccc(Cl)c(-c2ccccc2)n1 + Cl (hydrogen chloride)	-108.3
CC(=O)c1cccc(-c2ccccc2)n1 + O (water) = CC(O)(O)c1cccc(-c2ccccc2)n1	-19.8
CC(=O)c1cccc(-c2ccccc2)n1 + ClCl (chlorine) = O=C(CCl)c1cccc(-c2ccccc2)n1 + Cl (hydrogen chloride)	-102.2
CC(=O)c1cccc(-c2ccccc2)n1 + O[N+](=O)[O-] (nitric acid) = CC(=O)c1nc(-c2ccccc2)ccc1[N+](=O)[O-] + O (water)	-91.4
CC(=O)c1cccc(-c2ccccc2)n1 + NO (hydroxylamine) = CC(=NO)c1cccc(-c2ccccc2)n1 + O (water)	-45.6
CC(=O)NC1C(=O)NC(=O)C1C(F)(F)F + ClCl (chlorine) = O=C(CCl)NC1C(=O)NC(=O)C1C(F)(F)F + Cl (hydrogen chloride)	-108.6
CC(=O)NC1C(=O)NC(=O)C1C(F)(F)F + C (methane) = CC (ethane) + O=CNC1C(=O)NC(=O)C1C(F)(F)F	41.5
CC(=O)NC1C(=O)NC(=O)C1C(F)(F)F + O (water) = CC(=O)O (acetic acid) + NC1C(=O)NC(=O)C1C(F)(F)F	19.9
Fc1ccc(F)nn1 + ClCl (chlorine) = Fc1cc(Cl)c(F)nn1 + Cl (hydrogen chloride)	-106.1
Fc1ccc(F)nn1 + O[N+](=O)[O-] (nitric acid) = O=[N+]([O-])c1cc(F)nnc1F + O (water)	-74.4